**Conformers (calculated, gas phase, atoms numbered as in the SMILES, hydrogens last, ±0.1 kcal/mol)**

CN[C@@H]1[C@H](F)CCC[C@@]1(NC(C)=O)[C@@H](O)c1ccc(Br)cc1

| conformer | shape | ΔE (kcal/mol) |
| --- | --- | --- |
| 1 | C1-N2-C3-C4 -123°; C8-C9-N10-C11 -179°; C9-N10-C11-C12 170°; C8-C9-C14-O15 160°; C9-C14-O15-H40 48°; N2 on C3 axial; F5 on C4 equatorial; N10 on C9 equatorial; C14 on C9 axial; hydrogen bond O15-H···O13 1.76 Å | 0.00 |
| 2 | C1-N2-C3-C4 -59°; C8-C9-N10-C11 56°; C9-N10-C11-C12 -177°; C8-C9-C14-O15 66°; C9-C14-O15-H40 -164°; N2 on C3 equatorial; F5 on C4 axial; N10 on C9 axial; C14 on C9 equatorial | 1.37 |
| 3 | C1-N2-C3-C4 -58°; C8-C9-N10-C11 56°; C9-N10-C11-C12 -177°; C8-C9-C14-O15 64°; C9-C14-O15-H40 -92°; N2 on C3 equatorial; F5 on C4 axial; N10 on C9 axial; C14 on C9 equatorial | 2.24 |
| 4 | C1-N2-C3-C4 -58°; C8-C9-N10-C11 166°; C9-N10-C11-C12 155°; C8-C9-C14-O15 175°; C9-C14-O15-H40 58°; N2 on C3 equatorial; F5 on C4 axial; N10 on C9 axial; C14 on C9 equatorial; hydrogen bond N2-H···O15 2.04 Å; hydrogen bond O15-H···O13 1.68 Å | 2.43 |
| 5 | C1-N2-C3-C4 41°; C8-C9-N10-C11 63°; C9-N10-C11-C12 -168°; C8-C9-C14-O15 -42°; C9-C14-O15-H40 -53°; N2 on C3 equatorial; F5 on C4 axial; N10 on C9 axial; C14 on C9 equatorial; hydrogen bond O15-H···O13 1.71 Å | 3.48 |

C#CCC[C@@](O)(C#N)OC(C)=O

| conformer | shape | ΔE (kcal/mol) |
| --- | --- | --- |
| 1 | C2-C3-C4-C5 180°; C3-C4-C5-O6 -60°; C4-C5-O6-H18 179°; C4-C5-O9-C10 176°; C5-O9-C10-C11 178°; hydrogen bond O6-H···O12 2.02 Å | 0.00 |
| 2 | C2-C3-C4-C5 -180°; C3-C4-C5-O6 180°; C4-C5-O6-H18 178°; C4-C5-O9-C10 176°; C5-O9-C10-C11 177°; hydrogen bond O6-H···O12 2.03 Å | 0.27 |
| 3 | C2-C3-C4-C5 78°; C3-C4-C5-O6 55°; C4-C5-O6-H18 179°; C4-C5-O9-C10 175°; C5-O9-C10-C11 178°; hydrogen bond O6-H···O12 1.99 Å | 1.38 |
| 4 | C2-C3-C4-C5 -75°; C3-C4-C5-O6 -176°; C4-C5-O6-H18 179°; C4-C5-O9-C10 176°; C5-O9-C10-C11 177°; hydrogen bond O6-H···O12 2.03 Å | 1.50 |
| 5 | C2-C3-C4-C5 -71°; C3-C4-C5-O6 -51°; C4-C5-O6-H18 -178°; C4-C5-O9-C10 174°; C5-O9-C10-C11 176°; hydrogen bond O6-H···O12 2.00 Å | 1.79 |